## Calculated bonds broken and formed (gas phase, 298.15 K, bond dissociation enthalpies in kJ/mol, ±2 kJ/mol)

CC(C)C(Cl)CC#N + [H][H] → CC(C)CCl + CC#N; broken C-C in CC(C)C(Cl)CC#N 337.1, H-H in [H][H] 435.4; formed C-H in CC(C)CCl 409.8, C-H in CC#N 403.1; ΔH 772.5 - 812.9 = -40.4 kJ/mol

NC(=O)C1CCC=C1CC(=O)O + [H][H] → CC(=O)O + NC(=O)C1C=CCC1; broken C-C in NC(=O)C1CCC=C1CC(=O)O 435.2, H-H in [H][H] 435.4; formed C-H in CC(=O)O 412.6, C-H in NC(=O)C1C=CCC1 477.1; ΔH 870.6 - 889.7 = -19.1 kJ/mol

CN(C)c1cc(O)ccn1 + Br → CN(C)c1cc(Br)ccn1 + O; broken C-O in CN(C)c1cc(O)ccn1 470.9, Br-H in Br 364.7; formed C-Br in CN(C)c1cc(Br)ccn1 341.5, O-H in O 496.4; ΔH 835.6 - 837.9 = -2.3 kJ/mol

N#CCC#CCN + N → NCC#CCN + C#N; broken C-C in N#CCC#CCN 441.2, N-H in N 448.6; formed C-N in NCC#CCN 307.1, C-H in C#N 528.3; ΔH 889.8 - 835.4 = 54.4 kJ/mol